Calculated conformers (isolated molecules, atoms numbered as in the SMILES, hydrogens last, ±0.1 kcal/mol)

**CO[C@H]1[C@](NC(C)=O)([C@@H](CO)N(C)C)C[C@H](C(C)=O)[C@]1(CO)SC**

conformer	shape	energy above the lowest (kcal/mol)
1	C1-O2-C3-C4 144°; C3-C4-N5-C6 -179°; C4-N5-C6-C7 160°; C3-C4-C9-C10 -38°; C4-C9-C10-O11 -165°; hydrogen bond O22-H···O2 2.15 Å	0.00
2	C1-O2-C3-C4 145°; C3-C4-N5-C6 -179°; C4-N5-C6-C7 162°; C3-C4-C9-C10 -31°; C4-C9-C10-O11 -60°; hydrogen bond O22-H···O19 1.87 Å	0.12
3	C1-O2-C3-C4 158°; C3-C4-N5-C6 -177°; C4-N5-C6-C7 162°; C3-C4-C9-C10 -37°; C4-C9-C10-O11 -69°; hydrogen bond O11-H···O19 1.92 Å	0.76
4	C1-O2-C3-C4 154°; C3-C4-N5-C6 150°; C4-N5-C6-C7 -178°; C3-C4-C9-C10 69°; C4-C9-C10-O11 -169°; hydrogen bond N5-H···O2 1.98 Å	2.96
5	C1-O2-C3-C4 135°; C3-C4-N5-C6 -52°; C4-N5-C6-C7 174°; C3-C4-C9-C10 60°; C4-C9-C10-O11 -163°	3.72

**CP(C)c1ccc(S)o1**

conformer	shape	energy above the lowest (kcal/mol)
1	C1-P2-C4-C5 129°; C6-C7-S8-H18 -114°	0.00
2	C1-P2-C4-C5 -111°; C6-C7-S8-H18 -114°	1.17
3	C1-P2-C4-C5 130°; C6-C7-S8-H18 11°	1.51

**CC(C)c1ccc2ccc(C=O)cc2n1**

conformer	shape	energy above the lowest (kcal/mol)
1	C1-C2-C4-C5 -118°; C9-C10-C11-O12 0°	0.00
2	C1-C2-C4-C5 -62°; C9-C10-C11-O12 0°	0.32
3	C1-C2-C4-C5 -119°; C9-C10-C11-O12 180°	1.38
4	C1-C2-C4-C5 62°; C9-C10-C11-O12 -180°	1.69